Bond strengths, calculated (isolated molecules, 298.15 K, ±1.9 kJ/mol):

OCC1CCCCO1:

bond	radicals formed	bond dissociation enthalpy (kJ/mol)
O-H	[O]CC1CCCCO1 + [H]	446.4
C-H	OCC1[CH]CCCO1 + [H]	421.0
C-H	OCC1CC[CH]CO1 + [H]	420.0
C-H	OCC1C[CH]CCO1 + [H]	414.8
C-O	[OH] + [CH2]C1CCCCO1	404.6
C-H	OCC1CCC[CH]O1 + [H]	403.9
C-H	OC[C]1CCCCO1 + [H]	402.7
C-H	O[CH]C1CCCCO1 + [H]	398.8
C-C	[CH2]O + [CH]1CCCCO1	363.1

FC(F)c1ccc[nH]1:

bond	radicals formed	bond dissociation enthalpy (kJ/mol)
C-H	FC(F)c1cc[c][nH]1 + [H]	502.1
C-H	FC(F)c1c[c]c[nH]1 + [H]	501.9
C-H	FC(F)c1[c]cc[nH]1 + [H]	501.0
C-C	F[CH]F + [c]1ccc[nH]1	477.7
C-F	[F] + F[CH]c1ccc[nH]1	450.0
N-H	FC(F)C1=CC=C[N]1 + [H]	414.5
C-H	F[C](F)c1ccc[nH]1 + [H]	398.3

O=C(CS)OCCO:

bond	radicals formed	bond dissociation enthalpy (kJ/mol)
O-H	[O]CCOC(=O)CS + [H]	446.6
C-H	O=C(CS)O[CH]CO + [H]	417.4
C-O	O=[C]CS + [O]CCO	414.1
C-O	[CH2]COC(=O)CS + [OH]	399.4
C-H	O=C(CS)OC[CH]O + [H]	382.3
C-O	[O]C(=O)CS + [CH2]CO	378.5
S-H	O=C(C[S])OCCO + [H]	367.6
C-C	[CH2]OC(=O)CS + [CH2]O	365.8
C-H	O=C([CH]S)OCCO + [H]	358.7
C-C	O=[C]OCCO + [CH2]S	357.7
C-S	[CH2]C(=O)OCCO + [SH]	288.8

CCC=NCOC(C)=O:

bond	radicals formed	bond dissociation enthalpy (kJ/mol)
C-H	[CH2]CC=NCOC(C)=O + [H]	425.9
C-H	[CH2]C(=O)OCN=CCC + [H]	412.5
C-H	CC[C]=NCOC(C)=O + [H]	409.3
C-O	CCC=NC[O] + C[C]=O	407.8
C-C	CCC=NCO[C]=O + [CH3]	395.3
C-C	[CH2]C + [CH]=NCOC(C)=O	382.9
C-H	C[CH]C=NCOC(C)=O + [H]	365.9
C-H	CCC=N[CH]OC(C)=O + [H]	359.2
C-C	[CH3] + [CH2]C=NCOC(C)=O	332.8
C-O	[CH2]N=CCC + CC([O])=O	330.3
C-N	CCC=[N] + [CH2]OC(C)=O	317.9

CC(C)C(C)(C)CCl:

bond	radicals formed	bond dissociation enthalpy (kJ/mol)
C-H	[CH2]C(C)(CCl)C(C)C + [H]	425.3
C-H	[CH2]C(C)C(C)(C)CCl + [H]	425.2
C-H	CC(C)C(C)(C)[CH]Cl + [H]	408.6
C-H	C[C](C)C(C)(C)CCl + [H]	403.5
C-C	[CH3] + C[CH]C(C)(C)CCl	362.6
C-Cl	[CH2]C(C)(C)C(C)C + [Cl]	358.3
C-C	C[C](C)C(C)C + [CH2]Cl	357.2
C-C	C[C](CCl)C(C)C + [CH3]	351.0
C-C	C[CH]C + C[C](C)CCl	337.7

NC1Cc2nsnc2C1:

bond	radicals formed	bond dissociation enthalpy (kJ/mol)
N-H	[NH]C1Cc2nsnc2C1 + [H]	421.3
C-H	N[C]1Cc2nsnc2C1 + [H]	375.3
C-H	NC1[CH]c2nsnc2C1 + [H]	369.6
C-N	[NH2] + [CH]1Cc2nsnc2C1	351.9

c1cc2csnc2cn1:

bond	radicals formed	bond dissociation enthalpy (kJ/mol)
C-H	[c]1snc2cnccc12 + [H]	493.4
C-H	[c]1cncc2nscc12 + [H]	474.1
C-H	[c]1cc2csnc2cn1 + [H]	458.4
C-H	[c]1nccc2csnc12 + [H]	446.2

COCC(OC)OC:

bond	radicals formed	bond dissociation enthalpy (kJ/mol)
C-H	[CH2]OC(COC)OC + [H]	405.9
C-H	[CH2]OCC(OC)OC + [H]	403.5
C-H	CO[CH]C(OC)OC + [H]	398.1
C-H	COC[C](OC)OC + [H]	397.7
C-O	CO[CH]COC + C[O]	367.8
C-O	C[O] + [CH2]C(OC)OC	355.9
C-C	[CH2]OC + CO[CH]OC	351.6
C-O	[CH3] + COC(C[O])OC	350.4
C-O	COCC([O])OC + [CH3]	340.9